**Conformers of C#CCC(CN(C)C)(OC)OC (calculated, gas phase, atoms numbered as in the SMILES, hydrogens last, machine-learned potential, ±0.1 kcal/mol)**

conformer	shape	ΔE (kcal/mol)
1	C2-C3-C4-C5 63°; C3-C4-C5-N6 49°; C4-C5-N6-C7 -156°; C3-C4-O9-C10 176°; C3-C4-O11-C12 -53°	0.00
2	C2-C3-C4-C5 52°; C3-C4-C5-N6 49°; C4-C5-N6-C7 90°; C3-C4-O9-C10 178°; C3-C4-O11-C12 57°	1.43
3	C2-C3-C4-C5 -62°; C3-C4-C5-N6 -89°; C4-C5-N6-C7 64°; C3-C4-O9-C10 -178°; C3-C4-O11-C12 52°	2.40
4	C2-C3-C4-C5 -70°; C3-C4-C5-N6 169°; C4-C5-N6-C7 148°; C3-C4-O9-C10 55°; C3-C4-O11-C12 179°	2.51
5	C2-C3-C4-C5 -162°; C3-C4-C5-N6 93°; C4-C5-N6-C7 174°; C3-C4-O9-C10 178°; C3-C4-O11-C12 -58°	4.73